Tautomeric equilibria (calculated, gas phase, 298.15 K, ±0.7 to 2 kJ/mol)

tautomer A        tautomer B        ΔH (A to B) (kJ/mol)  ΔG (A to B) (kJ/mol)
NN=Cc1ccncc1      N=NC=C1C=CNC=C1   77.2                  77.8
C#CC=NO           C#CCN=O           70.2                  67.3
C#CCC=NO          C#CCCN=O          61.2                  60.9
C=C(C)C=NO        C=C(C)CN=O        81.4                  78.1
C=NO              CN=O              51.6                  49.5
CC(=O)C=NO        CC(O)=CN=O        51.6                  55.6
CC(=O)C=NO        C=C(O)CN=O        119.4                 118.8
CC(=O)C=NO        CC(=O)CN=O        74.5                  71.8
CC(=O)C=NO        C=C(O)C=NO        31.9                  35.9
CC(=O)CC=NO       C=C(O)CCN=O       112.0                 114.9
CC(=O)CC=NO       CC(O)=CC=NO       2.8                   9.0
CC(=O)CC=NO       CC(O)=CCN=O       99.1                  105.0
CC(=O)CC=NO       C=C(O)CC=NO       46.0                  53.5
CC(C)(C)C=NO      CC(C)(C)CN=O      63.9                  62.8
CC=NO             CCN=O             64.2                  63.9
COC(=O)C=NO       COC(=O)CN=O       64.3                  61.4
COC(=O)C=NO       COC(O)=C=NO       187.5                 184.3
COCC=NO           COCCN=O           60.9                  59.9
COc1ccc(C=NO)cc1  COc1ccc(CN=O)cc1  77.0                  75.2